## Calculated acidities (gas phase, 298.15 K, ±0.02 eV)

### CCc1ccc2nc(Br)[nH]c2c1

| ion formed | atom | deprotonation enthalpy (eV) |
| --- | --- | --- |
| CCc1ccc2nc(Br)[n-]c2c1 | N | 14.393 |

### C[Si](C)(CCNC1CNC2NCCC12)c1oc(NCNN)cc1F

| ion formed | atom | deprotonation enthalpy (eV) |
| --- | --- | --- |
| C[Si](C)(CCNC1CNC2NCCC12)c1oc([N-]CNN)cc1F | N | 15.224 |
| C[Si](C)(CCNC1C[N-]C2NCCC12)c1oc(NCNN)cc1F | N | 16.512 |
| C[Si](C)(CC[N-]C1CNC2NCCC12)c1oc(NCNN)cc1F | N | 16.744 |

### O=C(O)N1CC([N+](=O)[O-])CC1=O

| ion formed | atom | deprotonation enthalpy (eV) |
| --- | --- | --- |
| O=C(O)N1CC([N+](=O)[O-])[CH-]C1=O | C | 14.352 |
| O=C([O-])N1CC([N+](=O)[O-])CC1=O | O | 14.390 |
| O=C(O)N1C[C-]([N+](=O)[O-])CC1=O | C | 14.520 |